# Electron affinities of radicals, calculated (gas phase, 298.15 K, from a machine-learned potential, ±0.5 kcal/mol)

{"radical": "[O]CCc1ccccn1", "anion": "[O-]CCc1ccccn1", "electron_affinity_kcal_per_mol": 49.2}